# Enthalpies of isomers, computed (isolated molecules, 298.15 K, ±0.5 kcal/mol)

## C2H7BClNO2

| isomer | enthalpy above the lowest of these (kcal/mol) |
| --- | --- |
| NC[C@@H](Cl)B(O)O | 7.8 |
| N[C@@H](Cl)CB(O)O | 0.0 |

## C6H7N3O3S

| isomer | enthalpy above the lowest of these (kcal/mol) |
| --- | --- |
| CC(=O)c1cnncc1S(N)(=O)=O | 27.8 |
| CS(=O)(=O)c1ccc(C(N)=O)nn1 | 13.4 |
| CS(=O)(=O)c1ncc(C(N)=O)cn1 | 0.0 |